# Torsional energies (calculated, gas phase, the rest relaxed at each angle, atoms numbered as in the SMILES, hydrogens last, machine-learned potential, ±0.4 kJ/mol)

## C#CC/C=C/C1CC1

C2-C3-C4-C5 angle (degrees): torsional energy (kJ/mol)
0: 0
60: 11
120: 1
180: 9
240: 1
300: 11

## CBc1ccc(F)cc1

C1-B2-C3-C4 angle (degrees): torsional energy (kJ/mol)
0: 1
60: 19
120: 18
180: 1
240: 18
300: 19

## CP(C)[C@@H]1CC[C@@H](c2ccncc2)C1=O

C1-P2-C4-C5 angle (degrees): torsional energy (kJ/mol)
0: 21
60: 5
120: 11
180: 2
240: 18
300: 12